## Conformers (calculated, isolated molecules, atoms numbered as in the SMILES, hydrogens last, ±0.1 kcal/mol)

### CN[C@@H]1CCS[C@@H](C#N)[C@H]1C(N)=O

conformer  shape                                                                                                                                                      ΔE (kcal/mol)
1          C1-N2-C3-C4 -75°; C7-C10-C11-N12 150°; C10-C11-N12-H25 175°; N2 on C3 equatorial; C8 on C7 axial; C11 on C10 equatorial; hydrogen bond N12-H···N2 1.92 Å   0.00
2          C1-N2-C3-C4 -71°; C7-C10-C11-N12 84°; C10-C11-N12-H25 -169°; N2 on C3 equatorial; C8 on C7 axial; C11 on C10 equatorial                                    2.66
3          C1-N2-C3-C4 -60°; C7-C10-C11-N12 -76°; C10-C11-N12-H25 -177°; N2 on C3 equatorial; C8 on C7 axial; C11 on C10 equatorial; hydrogen bond N2-H···O13 2.23 Å  3.11
4          C1-N2-C3-C4 -162°; C7-C10-C11-N12 23°; C10-C11-N12-H25 -179°; N2 on C3 axial; C8 on C7 equatorial; C11 on C10 axial                                        3.43
5          C1-N2-C3-C4 74°; C7-C10-C11-N12 -79°; C10-C11-N12-H25 -179°; N2 on C3 equatorial; C8 on C7 axial; C11 on C10 equatorial                                    4.16

### CN[C@@H]1CCS[C@H](C#N)[C@@H]1C(N)=O

conformer  shape                                                                                                                                                      ΔE (kcal/mol)
1          C1-N2-C3-C4 -60°; C7-C10-C11-N12 -121°; C10-C11-N12-H25 173°; N2 on C3 axial; C8 on C7 axial; C11 on C10 equatorial; hydrogen bond N12-H···N2 1.98 Å       0.00
2          C1-N2-C3-C4 -68°; C7-C10-C11-N12 61°; C10-C11-N12-H25 -177°; N2 on C3 equatorial; C8 on C7 equatorial; C11 on C10 axial; hydrogen bond N2-H···O13 2.20 Å   2.59
3          C1-N2-C3-C4 -174°; C7-C10-C11-N12 62°; C10-C11-N12-H25 -176°; N2 on C3 equatorial; C8 on C7 equatorial; C11 on C10 axial; hydrogen bond N2-H···O13 2.22 Å  2.67
4          C1-N2-C3-C4 -165°; C7-C10-C11-N12 -159°; C10-C11-N12-H25 6°; N2 on C3 equatorial; C8 on C7 equatorial; C11 on C10 axial; hydrogen bond N12-H···N2 1.97 Å   3.91

### CN[C@@H]1CCS[C@H](C#N)[C@H]1C(N)=O

conformer  shape                                                                                                          ΔE (kcal/mol)
1          C1-N2-C3-C4 -169°; C7-C10-C11-N12 21°; C10-C11-N12-H25 19°; N2 on C3 axial; C8 on C7 axial; C11 on C10 axial   0.00
2          C1-N2-C3-C4 -59°; C7-C10-C11-N12 152°; C10-C11-N12-H25 173°; N2 on C3 axial; C8 on C7 axial; C11 on C10 axial  1.31
3          C1-N2-C3-C4 -72°; C7-C10-C11-N12 151°; C10-C11-N12-H25 180°; N2 on C3 axial; C8 on C7 axial; C11 on C10 axial  1.58
4          C1-N2-C3-C4 -140°; C7-C10-C11-N12 -152°; C10-C11-N12-H25 -25°                                                  1.85
5          C1-N2-C3-C4 -72°; C7-C10-C11-N12 -166°; C10-C11-N12-H25 -170°; hydrogen bond N12-H···N2 2.22 Å                 2.49

### CN[C@@H]1CCS[C@@H](C(=O)C[C@@H]2Cc3nnoc3C2)O1

conformer  shape                                                                                                              ΔE (kcal/mol)
1          C1-N2-C3-C4 -175°; S6-C7-C8-O9 94°; C7-C8-C10-C11 159°; C8-C10-C11-C12 67°; N2 on C3 equatorial; C8 on C7 axial    0.00
2          C1-N2-C3-C4 -167°; S6-C7-C8-O9 -93°; C7-C8-C10-C11 93°; C8-C10-C11-C12 -178°; N2 on C3 axial; C8 on C7 equatorial  2.19
3          C1-N2-C3-C4 -176°; S6-C7-C8-O9 115°; C7-C8-C10-C11 159°; C8-C10-C11-C12 -67°                                       2.84
4          C1-N2-C3-C4 -166°; S6-C7-C8-O9 113°; C7-C8-C10-C11 167°; C8-C10-C11-C12 -68°; N2 on C3 axial; C8 on C7 equatorial  3.25
5          C1-N2-C3-C4 -176°; S6-C7-C8-O9 112°; C7-C8-C10-C11 170°; C8-C10-C11-C12 65°                                        3.46

### CN[C@@H]1CCS[C@@H](C(=O)C[C@H]2Cc3nnoc3C2)O1

conformer  shape                                                                                                              ΔE (kcal/mol)
1          C1-N2-C3-C4 -180°; S6-C7-C8-O9 -83°; C7-C8-C10-C11 -177°; C8-C10-C11-C12 173°                                      0.00
2          C1-N2-C3-C4 -166°; S6-C7-C8-O9 -33°; C7-C8-C10-C11 174°; C8-C10-C11-C12 -62°; N2 on C3 axial; C8 on C7 equatorial  0.22
3          C1-N2-C3-C4 180°; S6-C7-C8-O9 -83°; C7-C8-C10-C11 -172°; C8-C10-C11-C12 -64°                                       0.36
4          C1-N2-C3-C4 179°; S6-C7-C8-O9 -87°; C7-C8-C10-C11 88°; C8-C10-C11-C12 59°                                          0.87
5          C1-N2-C3-C4 -168°; S6-C7-C8-O9 133°; C7-C8-C10-C11 -83°; C8-C10-C11-C12 -51°; N2 on C3 axial; C8 on C7 equatorial  1.05

### CN[C@@H]1CCS[C@H](C(=O)C[C@@H]2Cc3nnoc3C2)O1

conformer  shape                                                                                                                     ΔE (kcal/mol)
1          C1-N2-C3-C4 -178°; S6-C7-C8-O9 91°; C7-C8-C10-C11 -179°; C8-C10-C11-C12 -173°; N2 on C3 equatorial; C8 on C7 equatorial   0.00
2          C1-N2-C3-C4 -178°; S6-C7-C8-O9 87°; C7-C8-C10-C11 170°; C8-C10-C11-C12 -70°; N2 on C3 equatorial; C8 on C7 equatorial     0.18
3          C1-N2-C3-C4 -178°; S6-C7-C8-O9 112°; C7-C8-C10-C11 -132°; C8-C10-C11-C12 -175°; N2 on C3 equatorial; C8 on C7 equatorial  0.69
4          C1-N2-C3-C4 -177°; S6-C7-C8-O9 92°; C7-C8-C10-C11 172°; C8-C10-C11-C12 65°; N2 on C3 equatorial; C8 on C7 equatorial      0.69
5          C1-N2-C3-C4 -166°; S6-C7-C8-O9 88°; C7-C8-C10-C11 166°; C8-C10-C11-C12 -64°; N2 on C3 equatorial; C8 on C7 equatorial     2.85